# Tautomers, calculated (isolated molecules, 298.15 K, from a machine-learned potential, ±0.5 kcal/mol)

tautomer A: tautomer B | ΔH (A to B) (kcal/mol) | ΔG (A to B) (kcal/mol) | B at equilibrium (%)
COC(=O)C(O)=CCC=O: COC(=O)C(O)C=CC=O | 5.1 | 5.1 | <1
COC(O)C(=O)C=CC=O: COC(=O)C(O)C=CC=O | -14.9 | -14.7 | >99
COC(=O)C(=O)CC=CO: COC(=O)C(O)C=CC=O | -3.3 | -3.0 | >99
COC(O)=C(O)C=CC=O: COC(=O)C(O)C=CC=O | -20.3 | -20.2 | >99
C=C(O)C1C=C(CC)N=N1: CCc1cc(C(C)=O)n[nH]1 | -41.2 | -41.9 | >99
C=C(O)c1cc(CC)[nH]n1: CCc1cc(C(C)=O)n[nH]1 | -10.3 | -11.2 | >99
C=C(O)c1cc(CC)n[nH]1: CCc1cc(C(C)=O)n[nH]1 | -12.2 | -12.8 | >99
CCC1=CC(=C(C)O)N=N1: CCc1cc(C(C)=O)n[nH]1 | -21.6 | -22.2 | >99
COC(O)=NCC(F)(F)F: COC(=O)NCC(F)(F)F | -17.7 | -18.0 | >99
N=C(O)c1ncc(Cc2ccccc2)cn1: NC(=O)c1ncc(Cc2ccccc2)cn1 | -10.5 | -11.3 | >99
NC(O)=c1ncc(=Cc2ccccc2)cn1: NC(=O)c1ncc(Cc2ccccc2)cn1 | -23.6 | -24.4 | >99
C=C(O)N1CCC(Br)CC1: CC(=O)N1CCC(Br)CC1 | -24.1 | -24.3 | >99
CC(O)=Nc1c(O)cc(F)c(C(C)B(O)O)c1C#N: CC(=O)Nc1c(O)cc(F)c(C(C)B(O)O)c1C#N | -13.8 | -14.0 | >99
CC(O)=NC1=C(C#N)C(C(C)B(O)O)=C(F)CC1=O: CC(=O)Nc1c(O)cc(F)c(C(C)B(O)O)c1C#N | -33.3 | -32.6 | >99
CC(=O)NC1=C(C#N)C(C(C)B(O)O)=C(F)CC1=O: CC(=O)Nc1c(O)cc(F)c(C(C)B(O)O)c1C#N | -22.3 | -21.3 | >99
C=C(O)NC1=C(C#N)C(C(C)B(O)O)=C(F)CC1=O: CC(=O)Nc1c(O)cc(F)c(C(C)B(O)O)c1C#N | -45.7 | -45.3 | >99
CC=C(O)N(C)C[N+](=O)[O-]: CCC(=O)N(C)C[N+](=O)[O-] | -23.6 | -23.6 | >99
CCC(=O)N(C)C=[N+]([O-])O: CCC(=O)N(C)C[N+](=O)[O-] | -14.6 | -14.0 | >99
CC=C(O)N(C)C=[N+]([O-])O: CCC(=O)N(C)C[N+](=O)[O-] | -34.6 | -34.8 | >99